Relaxed molecules, calculated positions (Å). Atoms in the order of the SMILES, hydrogens last

atom,x (Å),y (Å),z (Å)
N1,-1.183,1.765,1.298
C2,-0.989,1.353,0.033
O3,-1.220,2.015,-0.959
C4,-0.473,-0.071,-0.132
C5,0.090,-0.814,1.069
O6,-0.224,-0.717,2.222
O7,1.038,-1.674,0.647
C8,1.232,-1.547,-0.774
C9,0.652,-0.196,-1.137
F10,1.601,0.775,-0.867
H11,-0.998,1.145,2.070
H12,-1.559,2.684,1.443
H13,-1.319,-0.665,-0.491
H14,2.297,-1.602,-0.973
H15,0.708,-2.359,-1.278
H16,0.346,-0.095,-2.173

Bonds of each atom but hydrogen, with their lengths:
N1: C2 1.344, H11 1.007, H12 1.003
C2: N1 1.344, O3 1.215, C4 1.524
O3: C2 1.215
C4: C2 1.524, C5 1.520, C9 1.514, H13 1.094
C5: C4 1.520, O6 1.199, O7 1.348
O6: C5 1.199
O7: C5 1.348, C8 1.440
C8: O7 1.440, C9 1.514, H14 1.085, H15 1.090
C9: C4 1.514, C8 1.514, F10 1.384, H16 1.085
F10: C9 1.384

Double bonds: C2=O3, C5=O6

SMILES: NC(=O)[C@@H]1C(=O)OC[C@@H]1F

---

atom,x (Å),y (Å),z (Å)
C1,3.270,-2.570,-1.961
O2,3.069,-2.583,-0.561
C3,2.205,-1.666,-0.056
C4,1.541,-0.707,-0.814
C5,0.674,0.186,-0.186
C6,0.445,0.141,1.187
C7,-0.468,1.054,1.888
C8,-1.647,1.530,1.460
C9,-2.347,1.189,0.184
O10,-3.722,0.880,0.441
C11,-2.396,2.360,-0.779
O12,-3.085,2.022,-1.963
C13,1.151,-0.816,1.932
C14,2.009,-1.712,1.327
H15,3.965,-3.376,-2.172
H16,2.335,-2.746,-2.495
H17,3.703,-1.623,-2.289
H18,1.694,-0.631,-1.879
H19,0.198,0.949,-0.787
H20,-0.149,1.346,2.883
H21,-2.201,2.199,2.110
H22,-1.870,0.342,-0.313
H23,-3.755,0.072,0.957
H24,-2.872,3.207,-0.273
H25,-1.387,2.653,-1.063
H26,-3.913,1.622,-1.684
H27,1.009,-0.860,3.004
H28,2.541,-2.457,1.901

Bonds of each atom but hydrogen, with their lengths:
C1: O2 1.414, H15 1.085, H16 1.091, H17 1.092
O2: C1 1.414, C3 1.357
C3: O2 1.357, C4 1.391, C14 1.398
C4: C3 1.391, C5 1.394, H18 1.079
C5: C4 1.394, C6 1.393, H19 1.082
C6: C5 1.393, C7 1.469, C13 1.403
C7: C6 1.469, C8 1.342, H20 1.085
C8: C7 1.342, C9 1.495, H21 1.085
C9: C8 1.495, O10 1.433, C11 1.517, H22 1.092
O10: C9 1.433, H23 0.959
C11: C9 1.517, O12 1.411, H24 1.095, H25 1.088
O12: C11 1.411, H26 0.961
C13: C6 1.403, C14 1.380, H27 1.082
C14: C3 1.398, C13 1.380, H28 1.081

Double bond: C7=C8
Aromatic bonds: C3:C4, C3:C14, C4:C5, C5:C6, C6:C13, C13:C14

C9 [C@@H]: H22, O10, C11 clockwise seen from C8
C7=C8 Z: C6 and C9 on the same side

SMILES: COc1ccc(/C=C\[C@@H](O)CO)cc1